**Electron affinities of radicals (calculated, gas phase, 298.15 K, machine-learned potential, ±2 kJ/mol)**

radical: anion; electron affinity (kJ/mol)
[C]#CCCCS(=O)(=O)C=C: [C-]#CCCCS(=O)(=O)C=C; 334
C#CCC[CH]S(=O)(=O)C=C: C#CCC[CH-]S(=O)(=O)C=C; 227
C=CS(=O)(=O)[CH]C: C=CS(=O)(=O)[CH-]C; 198
C=CS(=O)(=O)[CH]CC(=C)C: C=CS(=O)(=O)[CH-]CC(=C)C; 217
C=CS(=O)(=O)[CH]CC(C)=O: C=CS(=O)(=O)[CH-]CC(C)=O; 239
C=CS(=O)(=O)C[CH]C(C)=O: C=CS(=O)(=O)C[CH-]C(C)=O; 250
[CH2]C(=O)CCS(=O)(=O)C=C: C=CS(=O)(=O)CCC([CH2-])=O; 239
C=CS(=O)(=O)[CH]CC(F)(F)F: C=CS(=O)(=O)[CH-]CC(F)(F)F; 251